## Vibrations (calculated, gas phase, harmonic)

### CC(C)(C)COc1cccc(N)c1, C11H17NO

Harmonic vibrations (cm^-1): 35, 47, 96, 135, 210, 218, 228, 243, 250, 264, 272, 284, 339, 348, 405, 420, 455, 458, 518, 530, 596, 619, 657, 697, 758, 768, 796, 853, 858, 947, 952, 955, 962, 966, 968, 974, 1011, 1051, 1088, 1089, 1106, 1136, 1183, 1224, 1239, 1261, 1306, 1330, 1330, 1335, 1362, 1400, 1402, 1410, 1435, 1485, 1492, 1495, 1502, 1510, 1512, 1521, 1529, 1536, 1639, 1657, 1674, 2993, 3025, 3028, 3033, 3042, 3098, 3101, 3102, 3108, 3123, 3126, 3178, 3186, 3196, 3230, 3567, 3670
Zero-point energy: 7.138 eV
Entropy at 298.15 K (vibrations below 60 cm^-1 counted as 60): 476.0 J/(mol K)
Rotational constants (GHz): 1.950, 0.358, 0.324

### CC(C)(C)c1cccc(OCO)c1, C11H16O2

Harmonic vibrations (cm^-1): 37, 66, 101, 120, 175, 221, 232, 270, 283, 320, 325, 337, 338, 359, 389, 392, 464, 476, 532, 540, 633, 641, 696, 716, 801, 824, 892, 906, 919, 946, 957, 963, 988, 1016, 1045, 1048, 1054, 1086, 1105, 1106, 1146, 1188, 1244, 1246, 1251, 1293, 1309, 1331, 1359, 1400, 1401, 1401, 1430, 1445, 1472, 1487, 1491, 1496, 1510, 1513, 1525, 1532, 1534, 1640, 1651, 3028, 3029, 3033, 3062, 3103, 3104, 3110, 3110, 3115, 3118, 3121, 3186, 3210, 3219, 3220, 3836
Zero-point energy: 6.833 eV
Entropy at 298.15 K (vibrations below 60 cm^-1 counted as 60): 468.3 J/(mol K)
Rotational constants (GHz): 1.165, 0.563, 0.422

### CC(C)COc1cccc(C#N)c1, C11H13NO

Harmonic vibrations (cm^-1): 44, 47, 80, 140, 147, 153, 217, 239, 246, 256, 306, 391, 402, 428, 456, 479, 491, 578, 599, 623, 696, 733, 805, 855, 872, 914, 934, 941, 957, 976, 995, 995, 1012, 1077, 1104, 1169, 1179, 1185, 1196, 1215, 1287, 1298, 1315, 1338, 1360, 1382, 1409, 1420, 1434, 1466, 1495, 1498, 1512, 1516, 1521, 1530, 1636, 1647, 2280, 2997, 3031, 3032, 3039, 3055, 3103, 3108, 3119, 3132, 3196, 3210, 3221, 3231
Zero-point energy: 5.886 eV
Entropy at 298.15 K (vibrations below 60 cm^-1 counted as 60): 467.7 J/(mol K)
Rotational constants (GHz): 1.480, 0.388, 0.317